# Conformers of C=CC[C@@H](CC=O)CC(=O)O (computed, isolated molecules, atoms numbered as in the SMILES, hydrogens last, ±0.4 kJ/mol)

conformer,shape,ΔE (kJ/mol)
1,C1-C2-C3-C4 120°; C2-C3-C4-C5 165°; C3-C4-C5-C6 63°; C4-C5-C6-O7 2°; C3-C4-C8-C9 167°,0.0
2,C1-C2-C3-C4 13°; C2-C3-C4-C5 70°; C3-C4-C5-C6 -166°; C4-C5-C6-O7 3°; C3-C4-C8-C9 70°,4.3
3,C1-C2-C3-C4 119°; C2-C3-C4-C5 167°; C3-C4-C5-C6 58°; C4-C5-C6-O7 88°; C3-C4-C8-C9 166°,5.8
4,C1-C2-C3-C4 107°; C2-C3-C4-C5 58°; C3-C4-C5-C6 -79°; C4-C5-C6-O7 137°; C3-C4-C8-C9 167°,6.5
5,C1-C2-C3-C4 -117°; C2-C3-C4-C5 57°; C3-C4-C5-C6 -87°; C4-C5-C6-O7 -19°; C3-C4-C8-C9 -62°,7.7